Enthalpies of homolysis (computed, isolated molecules, 298.15 K, from a machine-learned potential, ±0.5 kcal/mol)

Cc1ccc(CO)cc1

bond,radicals formed,enthalpy of homolysis (kcal/mol)
C-H,Cc1c[c]c(CO)cc1 + [H] (hydrogen atom),112.7
C-H,Cc1[c]cc(CO)cc1 + [H] (hydrogen atom),112.4
O-H,Cc1ccc(C[O])cc1 + [H] (hydrogen atom),105.2
C-C,[CH3] (methyl radical) + OCc1cc[c]cc1,103.4
C-C,Cc1cc[c]cc1 + [CH2]O,99.3
C-H,[CH2]c1ccc(CO)cc1 + [H] (hydrogen atom),89.4
C-H,Cc1ccc([CH]O)cc1 + [H] (hydrogen atom),83.4
C-O,[CH2]c1ccc(C)cc1 + [OH] (hydroxyl radical),81.2

Cc1ccc(F)cc1

bond,radicals formed,enthalpy of homolysis (kcal/mol)
C-F,Cc1cc[c]cc1 + [F] (fluorine atom),126.6
C-H,Cc1c[c]c(F)cc1 + [H] (hydrogen atom),115.0
C-H,Cc1[c]cc(F)cc1 + [H] (hydrogen atom),112.7
C-C,[CH3] (methyl radical) + Fc1cc[c]cc1,103.8
C-H,[CH2]c1ccc(F)cc1 + [H] (hydrogen atom),89.6

FCc1ccc(F)cc1

bond,radicals formed,enthalpy of homolysis (kcal/mol)
C-F,FCc1cc[c]cc1 + [F] (fluorine atom),126.3
C-H,FCc1c[c]c(F)cc1 + [H] (hydrogen atom),115.2
C-H,FCc1[c]cc(F)cc1 + [H] (hydrogen atom),112.8
C-C,[CH2]F + Fc1cc[c]cc1,103.8
C-F,[F] (fluorine atom) + [CH2]c1ccc(F)cc1,98.9
C-H,F[CH]c1ccc(F)cc1 + [H] (hydrogen atom),87.4

Fc1ccc(Br)cc1

bond,radicals formed,enthalpy of homolysis (kcal/mol)
C-F,[F] (fluorine atom) + Brc1cc[c]cc1,126.4
C-H,Fc1[c]cc(Br)cc1 + [H] (hydrogen atom),115.4
C-H,Fc1c[c]c(Br)cc1 + [H] (hydrogen atom),114.3
C-Br,Fc1cc[c]cc1 + [Br] (bromine atom),82.2

Fc1ccc(Cl)cc1

bond,radicals formed,enthalpy of homolysis (kcal/mol)
C-F,[F] (fluorine atom) + Clc1cc[c]cc1,126.4
C-H,Fc1[c]cc(Cl)cc1 + [H] (hydrogen atom),115.5
C-H,Fc1c[c]c(Cl)cc1 + [H] (hydrogen atom),114.8
C-Cl,Fc1cc[c]cc1 + [Cl] (chlorine atom),97.0

NCc1ccc(O)cc1

bond,radicals formed,enthalpy of homolysis (kcal/mol)
C-H,NCc1c[c]c(O)cc1 + [H] (hydrogen atom),112.9
C-H,NCc1[c]cc(O)cc1 + [H] (hydrogen atom),112.6
C-O,NCc1cc[c]cc1 + [OH] (hydroxyl radical),111.4
N-H,[NH]Cc1ccc(O)cc1 + [H] (hydrogen atom),100.0
C-C,[CH2]N + Oc1cc[c]cc1,95.9
O-H,NCc1ccc([O])cc1 + [H] (hydrogen atom),86.3
C-H,N[CH]c1ccc(O)cc1 + [H] (hydrogen atom),81.1
C-N,[NH2] (amino radical) + [CH2]c1ccc(O)cc1,72.8

Nc1ccc(Br)cc1

bond,radicals formed,enthalpy of homolysis (kcal/mol)
C-H,Nc1c[c]c(Br)cc1 + [H] (hydrogen atom),113.8
C-H,Nc1[c]cc(Br)cc1 + [H] (hydrogen atom),113.3
C-N,[NH2] (amino radical) + Brc1cc[c]cc1,104.6
N-H,[NH]c1ccc(Br)cc1 + [H] (hydrogen atom),90.8
C-Br,Nc1cc[c]cc1 + [Br] (bromine atom),83.0

Nc1ccc(C=O)cc1

bond,radicals formed,enthalpy of homolysis (kcal/mol)
C-H,Nc1[c]cc(C=O)cc1 + [H] (hydrogen atom),113.3
C-H,Nc1c[c]c(C=O)cc1 + [H] (hydrogen atom),113.2
C-N,[NH2] (amino radical) + O=Cc1cc[c]cc1,106.1
C-C,Nc1cc[c]cc1 + [CH]=O (formyl radical),102.0
N-H,[NH]c1ccc(C=O)cc1 + [H] (hydrogen atom),92.5
C-H,Nc1ccc([C]=O)cc1 + [H] (hydrogen atom),90.6